Electron affinities of radicals, calculated (isolated molecules, 298.15 K, ±0.02 eV):

radical: anion | electron affinity (eV)
- [CH2]C(=O)c1nc(F)c[nH]1: [CH2-]C(=O)c1nc(F)c[nH]1 | 2.398
- CC(=O)C1=NC(F)=C[N]1: CC(=O)c1nc(F)c[n-]1 | 3.313
- [CH2]C(=O)c1nc(N(C)C)c[nH]1: [CH2-]C(=O)c1nc(N(C)C)c[nH]1 | 2.176
- CC(=O)C1=NC(N(C)C)=C[N]1: CC(=O)c1nc(N(C)C)c[n-]1 | 2.437
- [CH2]C(=O)c1nc(O)c[nH]1: [CH2-]C(=O)c1nc(O)c[nH]1 | 2.279